## Calculated enthalpies of isomers of C7H9NO4 (gas phase, 298.15 K, machine-learned potential, ±0.5 kcal/mol)

| isomer | relative enthalpy (kcal/mol) |
| --- | --- |
| O=C(/C=C/[C@@H](O)C1CC1)[N+](=O)[O-] | 131.4 |
| C=CCCC(=O)O/N=C/C(=O)O | 69.6 |
| CC(=O)CC(=O)O/N=C/[C@@H]1CO1 | 96.5 |
| CC(=O)O[C@@H]1C(=O)NC(=O)[C@H]1C | 0.0 |
| C#CCNC(=O)OCC(=O)OC | 60.5 |
| COC(=O)/C=C/[C@@H]1C[C@H]1[N+](=O)[O-] | 117.7 |
| CC(=O)[C@@H]1NC(=O)[C@H]1CC(=O)O | 21.6 |
| N#CC[C@@H](CCC(=O)O)C(=O)O | 7.1 |